## Conformers (calculated, isolated molecules, atoms numbered as in the SMILES, hydrogens last, ±0.1 kcal/mol)

### CC(C)(C)[C@@H]1CCO[C@@H]2[C@H](C(F)(F)F)CC[C@@]21[C@H](N)NO

conformer: shape | relative energy (kcal/mol)
1: C1-C2-C5-C6 -39°; C9-C10-C11-F12 -75°; C16-C17-C18-N19 68°; C17-C18-N19-H43 167°; C17-C18-N20-O21 -160° | 0.00
2: C1-C2-C5-C6 -158°; C9-C10-C11-F12 48°; C16-C17-C18-N19 -61°; C17-C18-N19-H43 175°; C17-C18-N20-O21 -170° | 1.79
3: C1-C2-C5-C6 79°; C9-C10-C11-F12 52°; C16-C17-C18-N19 177°; C17-C18-N19-H43 -42°; C17-C18-N20-O21 -170°; hydrogen bond O21-H···N19 2.14 Å | 2.52
4: C1-C2-C5-C6 -57°; C9-C10-C11-F12 171°; C16-C17-C18-N19 62°; C17-C18-N19-H43 -81°; C17-C18-N20-O21 86° | 3.42
5: C1-C2-C5-C6 79°; C9-C10-C11-F12 51°; C16-C17-C18-N19 180°; C17-C18-N19-H43 159°; C17-C18-N20-O21 96° | 4.21

### CC(C)(C)[C@@H]1CCOCC[C@@H]1C[C@@H](O)Cc1cccnc1

1: C1-C2-C5-C6 165°; C10-C11-C12-C13 58°; C11-C12-C13-O14 62°; C12-C13-O14-H44 -56°; C12-C13-C15-C16 63° | 0.00
2: C1-C2-C5-C6 41°; C10-C11-C12-C13 62°; C11-C12-C13-O14 66°; C12-C13-O14-H44 -51°; C12-C13-C15-C16 -52° | 0.06
3: C1-C2-C5-C6 -65°; C10-C11-C12-C13 106°; C11-C12-C13-O14 173°; C12-C13-O14-H44 179°; C12-C13-C15-C16 178° | 0.58
4: C1-C2-C5-C6 56°; C10-C11-C12-C13 -87°; C11-C12-C13-O14 72°; C12-C13-O14-H44 -70°; C12-C13-C15-C16 71°; hydrogen bond O14-H···O8 1.77 Å | 0.70
5: C1-C2-C5-C6 39°; C10-C11-C12-C13 77°; C11-C12-C13-O14 153°; C12-C13-O14-H44 -180°; C12-C13-C15-C16 -179° | 2.19

### CC(C)(C)[C@@H]1CCOCC[C@H]1C[C@H](O)Cc1cccnc1

1: C1-C2-C5-C6 167°; C10-C11-C12-C13 -68°; C11-C12-C13-O14 -70°; C12-C13-O14-H44 -57°; C12-C13-C15-C16 -71° | 0.00
2: C1-C2-C5-C6 -35°; C10-C11-C12-C13 -49°; C11-C12-C13-O14 -56°; C12-C13-O14-H44 179°; C12-C13-C15-C16 179° | 1.23
3: C1-C2-C5-C6 -152°; C10-C11-C12-C13 -152°; C11-C12-C13-O14 -174°; C12-C13-O14-H44 46°; C12-C13-C15-C16 49° | 2.03
4: C1-C2-C5-C6 175°; C10-C11-C12-C13 -97°; C11-C12-C13-O14 -179°; C12-C13-O14-H44 59°; C12-C13-C15-C16 -176° | 2.41
5: C1-C2-C5-C6 -152°; C10-C11-C12-C13 -151°; C11-C12-C13-O14 -172°; C12-C13-O14-H44 170°; C12-C13-C15-C16 47° | 2.81

### CC(C)(C)[C@@H]1CCOc2cc(Cl)c(NO)nc2C1

1: C1-C2-C5-C6 -51°; C11-C13-N14-O15 -166°; C13-N14-O15-H35 -10°; hydrogen bond O15-H···N16 1.91 Å | 0.00
2: C1-C2-C5-C6 -170°; C11-C13-N14-O15 166°; C13-N14-O15-H35 11°; hydrogen bond O15-H···N16 1.91 Å | 0.12
3: C1-C2-C5-C6 73°; C11-C13-N14-O15 -167°; C13-N14-O15-H35 -11°; hydrogen bond O15-H···N16 1.91 Å | 0.83
4: C1-C2-C5-C6 -167°; C11-C13-N14-O15 -63°; C13-N14-O15-H35 113° | 1.25

### CC(C)(C)[C@@H]1CCS[C@@](O)(OC(=O)[C@H]2[C@H](/C=N/O)CCC[C@@H]2Cl)C1

1: C1-C2-C5-C6 66°; S8-C9-O10-H39 63°; S8-C9-O11-C12 -73°; C9-O11-C12-O13 -2°; O11-C12-C14-C15 125°; hydrogen bond O10-H···O13 1.94 Å | 0.00
2: C1-C2-C5-C6 62°; S8-C9-O10-H39 176°; S8-C9-O11-C12 -163°; C9-O11-C12-O13 -3°; O11-C12-C14-C15 120°; hydrogen bond O10-H···O13 1.99 Å | 1.84
3: C1-C2-C5-C6 44°; S8-C9-O10-H39 173°; S8-C9-O11-C12 -169°; C9-O11-C12-O13 4°; O11-C12-C14-C15 -71°; C2 on C5 axial; O10 on C9 axial; O11 on C9 equatorial; C12 on C14 equatorial; C16 on C15 equatorial; Cl23 on C22 equatorial; hydrogen bond O10-H···O13 1.97 Å | 2.39
4: C1-C2-C5-C6 -50°; S8-C9-O10-H39 48°; S8-C9-O11-C12 -66°; C9-O11-C12-O13 0°; O11-C12-C14-C15 55°; hydrogen bond O10-H···O13 2.09 Å | 2.57
5: C1-C2-C5-C6 -68°; S8-C9-O10-H39 -179°; S8-C9-O11-C12 -170°; C9-O11-C12-O13 -2°; O11-C12-C14-C15 177°; hydrogen bond O10-H···O13 2.07 Å | 4.85

### CC(C)(C)[C@@H]1CCS[C@@](O)(OC(=O)[C@H]2[C@H](Cl)CCC[C@@H]2/C=N\O)C1

1: C1-C2-C5-C6 -167°; S8-C9-O10-H39 52°; S8-C9-O11-C12 -61°; C9-O11-C12-O13 -5°; O11-C12-C14-C15 145°; hydrogen bond O10-H···O13 2.13 Å | 0.00
2: C1-C2-C5-C6 54°; S8-C9-O10-H39 57°; S8-C9-O11-C12 -68°; C9-O11-C12-O13 -3°; O11-C12-C14-C15 -52°; hydrogen bond O10-H···O13 2.01 Å | 1.18
3: C1-C2-C5-C6 -65°; S8-C9-O10-H39 62°; S8-C9-O11-C12 -73°; C9-O11-C12-O13 -1°; O11-C12-C14-C15 142°; hydrogen bond O10-H···O13 1.94 Å | 3.05
4: C1-C2-C5-C6 -176°; S8-C9-O10-H39 62°; S8-C9-O11-C12 -70°; C9-O11-C12-O13 -6°; O11-C12-C14-C15 -43°; hydrogen bond O10-H···O13 1.96 Å | 3.28
5: C1-C2-C5-C6 -167°; S8-C9-O10-H39 63°; S8-C9-O11-C12 -72°; C9-O11-C12-O13 -3°; O11-C12-C14-C15 -51°; hydrogen bond O10-H···O13 1.94 Å | 5.94